## Calculated isomers (isolated molecules, 298.15 K)

### C9H14N2O4 (±3 kJ/mol)

isomer: ΔH relative to the lowest isomer listed (kJ/mol)
NC(=O)C[C@@H](C(=O)NCC(=O)O)C1CC1: 3.2
COC(=O)[C@@H]1CCN(NC(C)=O)C(=O)C1: 65.1
O=C(C1OCCO1)[C@@H]1CCN[C@H]1/C=N/O: 363.1
NC(=O)CNC(=O)[C@@H](CC(=O)O)C1CC1: 0.0
CC(C)C[C@@](C)(Oc1cnon1)C(=O)O: 290.0
CC(=O)N[C@@H]1CCN(OC(C)=O)C(=O)C1: 98.6

### C8H16BNO4 (±1 kJ/mol)

CO[C@@H]1C[C@@H](B(O)O)C[C@H](C(N)=O)C1: 1.6
CO[C@@H]1C[C@H](B(O)O)C[C@H](C(N)=O)C1: 12.6
CO[C@@H]1C[C@H](B(O)O)C[C@@H](C(N)=O)C1: 0.0
CO[C@@H]1C[C@@H](B(O)O)C[C@@H](C(N)=O)C1: 4.9